Electron affinities of radicals, calculated (gas phase, 298.15 K, ±0.5 kcal/mol):

{"radical": "COC(=O)c1ccc([S])s1", "anion": "COC(=O)c1ccc([S-])s1", "electron_affinity_kcal_per_mol": 63.5}